**Conformers (computed, gas phase, atoms numbered as in the SMILES, hydrogens last, machine-learned potential, ±0.1 kcal/mol)**

CO[C@@H]1NC[C@@H](C(C)(C)C)[C@@H](C(F)F)N1:

conformer,shape,energy above the lowest (kcal/mol)
1,C1-O2-C3-N4 60°; C5-C6-C7-C8 -72°; C6-C11-C12-F13 179°; O2 on C3 equatorial; C7 on C6 equatorial; C12 on C11 axial,0.00
2,C1-O2-C3-N4 -175°; C5-C6-C7-C8 -65°; C6-C11-C12-F13 -90°,0.17
3,C1-O2-C3-N4 60°; C5-C6-C7-C8 49°; C6-C11-C12-F13 -84°; O2 on C3 equatorial; C7 on C6 equatorial; C12 on C11 axial,0.89
4,C1-O2-C3-N4 -69°; C5-C6-C7-C8 -59°; C6-C11-C12-F13 23°,2.54
5,C1-O2-C3-N4 -167°; C5-C6-C7-C8 71°; C6-C11-C12-F13 71°,3.29

CO[C@@H]1NC[C@H](C(C)(C)C)[C@@H](C(F)F)N1:

conformer,shape,energy above the lowest (kcal/mol)
1,C1-O2-C3-N4 -69°; C5-C6-C7-C8 52°; C6-C11-C12-F13 -57°,0.00
2,C1-O2-C3-N4 59°; C5-C6-C7-C8 -70°; C6-C11-C12-F13 -65°,0.09
3,C1-O2-C3-N4 -174°; C5-C6-C7-C8 37°; C6-C11-C12-F13 64°; O2 on C3 axial; C7 on C6 equatorial; C12 on C11 equatorial,1.05
4,C1-O2-C3-N4 -166°; C5-C6-C7-C8 43°; C6-C11-C12-F13 57°; O2 on C3 equatorial; C7 on C6 axial; C12 on C11 axial,1.17
5,C1-O2-C3-N4 -171°; C5-C6-C7-C8 157°; C6-C11-C12-F13 -74°; O2 on C3 axial; C7 on C6 equatorial; C12 on C11 equatorial,1.32

CO[C@@H]1NC[C@@H](C(C)C)[C@@H]1[C@@H](C)[C@@H]1CC[C@@H](P(C)C)NC1:

conformer,shape,energy above the lowest (kcal/mol)
1,C1-O2-C3-N4 -64°; C5-C6-C7-C8 63°; C6-C10-C11-C12 -34°; C10-C11-C13-C14 -171°; C15-C16-P17-C18 -176°; C11 on C13 equatorial; P17 on C16 equatorial,0.00
2,C1-O2-C3-N4 -67°; C5-C6-C7-C8 -74°; C6-C10-C11-C12 -45°; C10-C11-C13-C14 -177°; C15-C16-P17-C18 -176°; C11 on C13 equatorial; P17 on C16 equatorial,0.81
3,C1-O2-C3-N4 -161°; C5-C6-C7-C8 -63°; C6-C10-C11-C12 -58°; C10-C11-C13-C14 -176°; C15-C16-P17-C18 42°; C11 on C13 equatorial; P17 on C16 equatorial,1.70
4,C1-O2-C3-N4 -64°; C5-C6-C7-C8 62°; C6-C10-C11-C12 -48°; C10-C11-C13-C14 58°; C15-C16-P17-C18 171°; C11 on C13 equatorial; P17 on C16 equatorial,3.06
5,C1-O2-C3-N4 -68°; C5-C6-C7-C8 -66°; C6-C10-C11-C12 -57°; C10-C11-C13-C14 -89°; C15-C16-P17-C18 -76°; C11 on C13 equatorial; P17 on C16 equatorial,3.24

CO[C@@H]1NC[C@@H](C(C)C)[C@@H]1[C@@H](C)[C@H]1CC[C@H](P(C)C)NC1:

conformer,shape,energy above the lowest (kcal/mol)
1,C1-O2-C3-N4 -66°; C5-C6-C7-C8 51°; C6-C10-C11-C12 50°; C10-C11-C13-C14 29°; C15-C16-P17-C18 -171°; C11 on C13 equatorial; P17 on C16 equatorial,0.00
2,C1-O2-C3-N4 -64°; C5-C6-C7-C8 66°; C6-C10-C11-C12 -175°; C10-C11-C13-C14 139°; C15-C16-P17-C18 -172°; C11 on C13 equatorial; P17 on C16 equatorial,0.03
3,C1-O2-C3-N4 -67°; C5-C6-C7-C8 170°; C6-C10-C11-C12 178°; C10-C11-C13-C14 115°; C15-C16-P17-C18 -82°; C11 on C13 equatorial; P17 on C16 equatorial,0.65
4,C1-O2-C3-N4 -67°; C5-C6-C7-C8 166°; C6-C10-C11-C12 49°; C10-C11-C13-C14 -47°; C15-C16-P17-C18 164°; C11 on C13 equatorial; P17 on C16 equatorial,0.93
5,C1-O2-C3-N4 -74°; C5-C6-C7-C8 49°; C6-C10-C11-C12 -45°; C10-C11-C13-C14 -74°; C15-C16-P17-C18 61°; C11 on C13 equatorial; P17 on C16 equatorial,1.06

CO[C@@H]1NC[C@@H](C(C)C)[C@@H]1[C@H](C)[C@@H]1CC[C@@H](P(C)C)NC1:

conformer,shape,energy above the lowest (kcal/mol)
1,C1-O2-C3-N4 -74°; C5-C6-C7-C8 170°; C6-C10-C11-C12 -58°; C10-C11-C13-C14 74°; C15-C16-P17-C18 173°; C11 on C13 equatorial; P17 on C16 equatorial,0.00
2,C1-O2-C3-N4 -70°; C5-C6-C7-C8 65°; C6-C10-C11-C12 -67°; C10-C11-C13-C14 -61°; C15-C16-P17-C18 -77°; C11 on C13 equatorial; P17 on C16 equatorial,1.95
3,C1-O2-C3-N4 -65°; C5-C6-C7-C8 53°; C6-C10-C11-C12 -174°; C10-C11-C13-C14 -168°; C15-C16-P17-C18 -171°,3.35
4,C1-O2-C3-N4 -71°; C5-C6-C7-C8 50°; C6-C10-C11-C12 -177°; C10-C11-C13-C14 57°; C15-C16-P17-C18 -67°,4.82
5,C1-O2-C3-N4 -67°; C5-C6-C7-C8 54°; C6-C10-C11-C12 -173°; C10-C11-C13-C14 -170°; C15-C16-P17-C18 -63°,5.82

CO[C@@H]1NC[C@@](C)(Cl)[C@](Cl)(CN)O1:

conformer,shape,energy above the lowest (kcal/mol)
1,C1-O2-C3-N4 -168°; C6-C9-C11-N12 -180°; C9-C11-N12-H26 -62°; O2 on C3 equatorial; C7 on C6 axial; Cl8 on C6 equatorial; Cl10 on C9 axial; C11 on C9 equatorial,0.00
2,C1-O2-C3-N4 -170°; C6-C9-C11-N12 64°; C9-C11-N12-H26 58°; O2 on C3 equatorial; C7 on C6 axial; Cl8 on C6 equatorial; Cl10 on C9 axial; C11 on C9 equatorial,1.19
3,C1-O2-C3-N4 62°; C6-C9-C11-N12 -180°; C9-C11-N12-H26 -63°; O2 on C3 equatorial; C7 on C6 axial; Cl8 on C6 equatorial; Cl10 on C9 axial; C11 on C9 equatorial,1.66
4,C1-O2-C3-N4 -168°; C6-C9-C11-N12 -73°; C9-C11-N12-H26 -64°; O2 on C3 equatorial; C7 on C6 axial; Cl8 on C6 equatorial; Cl10 on C9 axial; C11 on C9 equatorial,2.48
5,C1-O2-C3-N4 -170°; C6-C9-C11-N12 53°; C9-C11-N12-H26 58°; O2 on C3 equatorial; C7 on C6 axial; Cl8 on C6 equatorial; Cl10 on C9 axial; C11 on C9 equatorial,2.95